Computed conformers (isolated molecules, atoms numbered as in the SMILES, hydrogens last, ±0.4 kJ/mol)

CC(=O)/C=C\C(=O)OCCO:

conformer	shape	ΔE (kJ/mol)
1	C1-C2-C4-C5 -153°; C4-C5-C6-O7 -123°; C5-C6-O8-C9 -177°; C6-O8-C9-C10 79°; O8-C9-C10-O11 63°; hydrogen bond O11-H···O3 1.97 Å	0.00
2	C1-C2-C4-C5 -149°; C4-C5-C6-O7 -137°; C5-C6-O8-C9 -177°; C6-O8-C9-C10 142°; O8-C9-C10-O11 -71°; hydrogen bond O11-H···O3 1.97 Å	5.90
3	C1-C2-C4-C5 -85°; C4-C5-C6-O7 2°; C5-C6-O8-C9 176°; C6-O8-C9-C10 72°; O8-C9-C10-O11 -94°; hydrogen bond O11-H···O7 1.92 Å	8.52
4	C1-C2-C4-C5 -86°; C4-C5-C6-O7 4°; C5-C6-O8-C9 -177°; C6-O8-C9-C10 -69°; O8-C9-C10-O11 97°; hydrogen bond O11-H···O7 1.95 Å	8.75
5	C1-C2-C4-C5 -82°; C4-C5-C6-O7 2°; C5-C6-O8-C9 179°; C6-O8-C9-C10 -180°; O8-C9-C10-O11 64°	9.42

CN(C)CS(=O)(=O)NCC(F)(F)F:

conformer	shape	ΔE (kJ/mol)
1	C1-N2-C4-S5 144°; N2-C4-S5-O6 58°; C4-S5-N8-C9 -92°; S5-N8-C9-C10 98°; N8-C9-C10-F11 173°	0.00
2	C1-N2-C4-S5 -72°; N2-C4-S5-O6 171°; C4-S5-N8-C9 -98°; S5-N8-C9-C10 118°; N8-C9-C10-F11 179°	3.49
3	C1-N2-C4-S5 -64°; N2-C4-S5-O6 -62°; C4-S5-N8-C9 102°; S5-N8-C9-C10 -116°; N8-C9-C10-F11 -179°	3.65
4	C1-N2-C4-S5 -88°; N2-C4-S5-O6 -168°; C4-S5-N8-C9 -68°; S5-N8-C9-C10 -158°; N8-C9-C10-F11 -57°	5.61
5	C1-N2-C4-S5 -148°; N2-C4-S5-O6 -57°; C4-S5-N8-C9 -78°; S5-N8-C9-C10 -138°; N8-C9-C10-F11 -57°	5.87

N/C=C/[C@H]1C[C@H]1C(F)(F)F:

conformer	shape	ΔE (kJ/mol)
1	H11-N1-C2-C3 148°; C2-C3-C4-C5 34°; C5-C6-C7-F8 -98°	0.00
2	H11-N1-C2-C3 -18°; C2-C3-C4-C5 32°; C5-C6-C7-F8 -97°	1.17
3	H11-N1-C2-C3 -148°; C2-C3-C4-C5 -150°; C5-C6-C7-F8 -95°	4.34

N/C=C/[C@H]1C[C@@H]1C(F)(F)F:

conformer	shape	ΔE (kJ/mol)
1	H11-N1-C2-C3 -149°; C2-C3-C4-C5 28°; C5-C6-C7-F8 -154°	0.00
2	H11-N1-C2-C3 19°; C2-C3-C4-C5 -102°; C5-C6-C7-F8 85°	0.65

N/C=C\[C@H]1C[C@H]1C(F)(F)F:

conformer	shape	ΔE (kJ/mol)
1	H11-N1-C2-C3 28°; C2-C3-C4-C5 -159°; C5-C6-C7-F8 -96°	0.00
2	H11-N1-C2-C3 -153°; C2-C3-C4-C5 65°; C5-C6-C7-F8 -96°	2.26
3	H11-N1-C2-C3 -16°; C2-C3-C4-C5 -173°; C5-C6-C7-F8 -94°	4.41

N/C=C\[C@H]1C[C@@H]1C(F)(F)F:

conformer	shape	ΔE (kJ/mol)
1	H11-N1-C2-C3 155°; C2-C3-C4-C5 -137°; C5-C6-C7-F8 89°	0.00
2	H11-N1-C2-C3 -153°; C2-C3-C4-C5 63°; C5-C6-C7-F8 -155°	3.96
3	H11-N1-C2-C3 28°; C2-C3-C4-C5 -39°; C5-C6-C7-F8 -35°	17.21